Conformers (calculated, isolated molecules, atoms numbered as in the SMILES, hydrogens last, machine-learned potential, ±0.004 eV)

**OCO[SiH2]O**

conformer: shape | relative energy (eV)
- 1: H6-O1-C2-O3 67°; O1-C2-O3-Si4 62°; C2-O3-Si4-O5 -76°; O3-Si4-O5-H11 62° | 0.000
- 2: H6-O1-C2-O3 71°; O1-C2-O3-Si4 40°; C2-O3-Si4-O5 40°; O3-Si4-O5-H11 -75° | 0.026
- 3: H6-O1-C2-O3 -65°; O1-C2-O3-Si4 -66°; C2-O3-Si4-O5 -56°; O3-Si4-O5-H11 -69° | 0.058
- 4: H6-O1-C2-O3 61°; O1-C2-O3-Si4 96°; C2-O3-Si4-O5 83°; O3-Si4-O5-H11 68° | 0.068
- 5: H6-O1-C2-O3 61°; O1-C2-O3-Si4 164°; C2-O3-Si4-O5 -61°; O3-Si4-O5-H11 -67° | 0.101

**OCO[SiH2]Oc1ccccc1**

- 1: H12-O1-C2-O3 66°; O1-C2-O3-Si4 64°; C2-O3-Si4-O5 53°; O3-Si4-O5-C6 -98°; Si4-O5-C6-C7 -151° | 0.000
- 2: H12-O1-C2-O3 68°; O1-C2-O3-Si4 60°; C2-O3-Si4-O5 46°; O3-Si4-O5-C6 64°; Si4-O5-C6-C7 -15° | 0.008
- 3: H12-O1-C2-O3 -68°; O1-C2-O3-Si4 -64°; C2-O3-Si4-O5 -49°; O3-Si4-O5-C6 -67°; Si4-O5-C6-C7 22° | 0.010
- 4: H12-O1-C2-O3 62°; O1-C2-O3-Si4 62°; C2-O3-Si4-O5 -70°; O3-Si4-O5-C6 -54°; Si4-O5-C6-C7 -177° | 0.011
- 5: H12-O1-C2-O3 -63°; O1-C2-O3-Si4 175°; C2-O3-Si4-O5 55°; O3-Si4-O5-C6 67°; Si4-O5-C6-C7 155° | 0.059